Proton affinities, calculated (gas phase, 298.15 K, ±0.5 kcal/mol):

**O=C=NCCF**

ion formed: atom; proton affinity (kcal/mol)
- O=C=[NH+]CCF: N; 184.3
- [OH+]=C=NCCF: O; 171.3

**OC1=CC1**

- [OH2+]C1=CC1: O; 165.3

**O=C(C=CO)CC(F)(F)F**

- OC=CC(=[OH+])CC(F)(F)F: O; 195.3

**Nc1nnn(CCO)n1**

- Nc1nnn(CCO)[nH+]1: N; 209.0
- Nc1n[nH+]n(CCO)n1: N; 207.7
- [NH3+]c1nnn(CCO)n1: N; 197.7

**CC(=O)CNS(=O)(=O)c1cccc(C(C)C)c1**

- CC(=O)CNS(=O)(=[OH+])c1cccc(C(C)C)c1: O; 208.4
- CC(=[OH+])CNS(=O)(=O)c1cccc(C(C)C)c1: O; 207.8